# Enthalpies of homolysis (calculated, gas phase, 298.15 K, machine-learned potential, ±3 kJ/mol)

## COc1ccc(-c2ccnc([N+](=O)[O-])n2)cc1

| bond | radicals formed | enthalpy of homolysis (kJ/mol) |
| --- | --- | --- |
| C-O | [CH3] (methyl radical) + [O]c1ccc(-c2ccnc([N+](=O)[O-])n2)cc1 | 277.6 |
| C-O | C[O] (methoxy radical) + O=[N+]([O-])c1nccc(-c2cc[c]cc2)n1 | 432.6 |
| C-C | COc1cc[c]cc1 + O=[N+]([O-])c1n[c]ccn1 | 500.3 |
| C-H | [CH2]Oc1ccc(-c2ccnc([N+](=O)[O-])n2)cc1 + [H] (hydrogen atom) | 411.5 |
| C-H | COc1[c]cc(-c2ccnc([N+](=O)[O-])n2)cc1 + [H] (hydrogen atom) | 472.3 |
| C-H | COc1c[c]c(-c2ccnc([N+](=O)[O-])n2)cc1 + [H] (hydrogen atom) | 469.0 |
| C-H | COc1ccc(-c2[c]cnc([N+](=O)[O-])n2)cc1 + [H] (hydrogen atom) | 477.0 |
| C-H | COc1ccc(-c2c[c]nc([N+](=O)[O-])n2)cc1 + [H] (hydrogen atom) | 455.7 |
| C-N | COc1ccc(-c2ccn[c]n2)cc1 + O=[N+][O-] | 271.3 |

## CS(=O)(=O)COC(=O)OCCC#N

| bond | radicals formed | enthalpy of homolysis (kJ/mol) |
| --- | --- | --- |
| C-S | [CH3] (methyl radical) + N#CCCOC(=O)OC[S](=O)=O | 304.8 |
| C-S | C[S](=O)=O + [CH2]OC(=O)OCCC#N | 283.6 |
| C-O | [CH2]S(C)(=O)=O + N#CCCOC([O])=O | 374.0 |
| C-O | CS(=O)(=O)C[O] + N#CCCO[C]=O | 432.1 |
| C-O | CS(=O)(=O)CO[C]=O + N#CCC[O] | 433.9 |
| C-O | CS(=O)(=O)COC([O])=O + [CH2]CC#N | 386.0 |
| C-C | [CH2]OC(=O)OCS(C)(=O)=O + [CH2]C#N | 349.7 |
| C-C | [CH2]COC(=O)OCS(C)(=O)=O + [C]#N | 506.6 |
| C-H | [CH2]S(=O)(=O)COC(=O)OCCC#N + [H] (hydrogen atom) | 439.9 |
| C-H | CS(=O)(=O)[CH]OC(=O)OCCC#N + [H] (hydrogen atom) | 421.2 |
| C-H | CS(=O)(=O)COC(=O)O[CH]CC#N + [H] (hydrogen atom) | 425.9 |
| C-H | CS(=O)(=O)COC(=O)OC[CH]C#N + [H] (hydrogen atom) | 397.3 |